A distorted molecule: calculated positions (Å) and forces (kJ/mol/Å, ±0.9); atoms in the order of the SMILES, hydrogens last

C#C[C@H]1CC[C@@H](c2ccc(F)cc2)C1

Energy above the relaxed shape: 35.4 kJ/mol

| atom | x (Å) | y (Å) | z (Å) | Fx (kJ/mol/Å) | Fy (kJ/mol/Å) | Fz (kJ/mol/Å) |
| --- | --- | --- | --- | --- | --- | --- |
| C1 | -3.077 | 1.716 | 0.194 | -47.4 | 180.2 | 50.5 |
| C2 | -2.770 | 0.604 | -0.058 | 41.8 | -293.8 | -69.4 |
| C3 | -2.426 | -0.791 | -0.408 | 3.5 | 26.7 | 35.7 |
| C4 | -1.891 | -0.862 | -1.825 | -3.0 | 58.3 | -161.9 |
| C5 | -0.454 | -0.301 | -1.704 | -81.0 | -101.2 | -45.4 |
| C6 | 0.023 | -0.978 | -0.407 | 160.8 | -122.1 | -108.7 |
| C7 | 1.099 | -0.186 | 0.242 | 143.0 | -4.7 | 90.9 |
| C8 | 2.433 | -0.663 | 0.344 | -76.9 | -46.8 | -24.3 |
| C9 | 3.426 | 0.062 | 1.013 | 28.2 | -98.1 | -65.7 |
| C10 | 3.089 | 1.269 | 1.544 | -52.7 | 121.9 | 28.5 |
| F11 | 4.060 | 2.011 | 2.136 | -38.2 | -19.6 | -6.6 |
| C12 | 1.783 | 1.798 | 1.473 | 119.0 | -96.2 | -5.2 |
| C13 | 0.809 | 1.046 | 0.838 | -34.3 | 24.4 | -8.1 |
| C14 | -1.211 | -1.282 | 0.465 | -71.7 | -27.3 | -203.6 |
| H15 | -3.374 | 2.682 | 0.463 | -13.4 | 63.3 | 11.4 |
| H16 | -3.307 | -1.441 | -0.314 | 17.3 | 29.8 | 25.8 |
| H17 | -2.496 | -0.294 | -2.590 | 41.8 | -50.4 | 90.5 |
| H18 | -1.888 | -1.915 | -2.163 | 18.5 | 35.8 | 20.4 |
| H19 | -0.473 | 0.769 | -1.611 | -17.6 | 55.3 | 26.3 |
| H20 | 0.156 | -0.502 | -2.599 | -8.0 | -19.6 | 49.2 |
| H21 | 0.542 | -1.943 | -0.730 | -88.8 | 90.6 | 45.7 |
| H22 | 2.685 | -1.657 | -0.085 | -20.6 | 81.2 | 30.5 |
| H23 | 4.447 | -0.329 | 1.069 | -44.2 | 29.0 | 6.9 |
| H24 | 1.597 | 2.735 | 1.938 | -23.4 | 55.5 | 18.4 |
| H25 | -0.215 | 1.425 | 0.789 | 29.3 | -5.9 | 3.8 |
| H26 | -1.190 | -0.743 | 1.368 | 6.4 | 23.2 | 122.7 |
| H27 | -1.320 | -2.358 | 0.583 | 11.7 | 10.2 | 41.4 |